**Calculated vibrations (isolated molecules, harmonic)**

C(=N\[C@H]1CC[C@H]2NCC[C@H]21)/c1ccccc1, C14H18N2

Frequencies (harmonic, cm-1): 26, 48, 52, 93, 106, 175, 208, 240, 276, 297, 362, 398, 411, 421, 510, 528, 554, 586, 623, 634, 670, 700, 705, 767, 802, 814, 863, 868, 895, 895, 912, 933, 949, 959, 978, 989, 995, 1012, 1017, 1028, 1044, 1046, 1056, 1091, 1101, 1115, 1144, 1154, 1172, 1175, 1190, 1209, 1226, 1232, 1248, 1260, 1306, 1307, 1311, 1326, 1330, 1340, 1349, 1358, 1364, 1369, 1397, 1420, 1441, 1484, 1485, 1494, 1504, 1526, 1531, 1629, 1652, 1699, 2947, 2956, 2997, 2998, 3041, 3060, 3072, 3076, 3092, 3105, 3114, 3129, 3171, 3184, 3195, 3205, 3211, 3543
Zero-point energy: 186.5 kcal/mol
Entropy at 298.15 K (vibrations below 60 cm^-1 counted as 60): 484.2 J/(mol K)
Rotational constants (GHz): 1.487, 0.224, 0.207

C(=N/[C@H]1CC[C@@H]2NCCC[C@H]12)/C1CC1, C12H20N2

Frequencies (harmonic, cm-1): 22, 28, 59, 94, 147, 165, 193, 268, 292, 327, 345, 375, 392, 420, 503, 551, 577, 620, 642, 729, 768, 779, 798, 825, 836, 875, 878, 888, 895, 937, 942, 949, 962, 971, 996, 1018, 1051, 1056, 1071, 1081, 1087, 1093, 1116, 1127, 1146, 1165, 1186, 1199, 1206, 1219, 1221, 1230, 1257, 1282, 1285, 1306, 1324, 1332, 1343, 1354, 1364, 1368, 1382, 1391, 1404, 1416, 1437, 1474, 1475, 1486, 1493, 1494, 1508, 1511, 1512, 1707, 2927, 2949, 3019, 3034, 3040, 3053, 3058, 3064, 3066, 3067, 3082, 3088, 3094, 3119, 3144, 3148, 3213, 3232, 3246, 3523
Zero-point energy: 193.6 kcal/mol
Entropy at 298.15 K (vibrations below 60 cm^-1 counted as 60): 471.4 J/(mol K)
Rotational constants (GHz): 1.105, 0.486, 0.389

C(=N/[C@H]1CC[C@@H]2NCCC[C@@H]12)/C1CC1, C12H20N2

Frequencies (harmonic, cm-1): 26, 52, 70, 85, 145, 168, 201, 235, 302, 323, 338, 387, 408, 438, 492, 527, 554, 580, 653, 757, 775, 795, 803, 824, 839, 863, 875, 889, 903, 923, 932, 957, 967, 969, 984, 1008, 1034, 1056, 1075, 1082, 1087, 1121, 1129, 1137, 1164, 1167, 1187, 1204, 1207, 1215, 1225, 1232, 1249, 1279, 1284, 1300, 1311, 1324, 1339, 1353, 1359, 1375, 1380, 1387, 1412, 1430, 1431, 1475, 1479, 1487, 1487, 1500, 1510, 1511, 1512, 1704, 2937, 2940, 2999, 3027, 3032, 3037, 3049, 3062, 3063, 3078, 3081, 3091, 3094, 3114, 3146, 3150, 3205, 3234, 3248, 3510
Zero-point energy: 193.5 kcal/mol
Entropy at 298.15 K (vibrations below 60 cm^-1 counted as 60): 472.1 J/(mol K)
Rotational constants (GHz): 1.685, 0.345, 0.308